# Conformers, computed (gas phase, atoms numbered as in the SMILES, hydrogens last, ±0.4 kJ/mol)

## NC(=O)C(=O)COc1nnns1

conformer: shape | relative energy (kJ/mol)
- 1: H13-N1-C2-O3 2°; N1-C2-C4-O5 -3°; C2-C4-C6-O7 -178°; C4-C6-O7-C8 72°; C6-O7-C8-N9 4° | 0.0
- 2: H13-N1-C2-O3 -179°; N1-C2-C4-O5 0°; C2-C4-C6-O7 -179°; C4-C6-O7-C8 179°; C6-O7-C8-N9 1° | 8.2
- 3: H13-N1-C2-O3 -177°; N1-C2-C4-O5 -17°; C2-C4-C6-O7 -30°; C4-C6-O7-C8 -52°; C6-O7-C8-N9 1° | 11.6

## NC(=O)C(=O)S[C@H]1C[C@H](Cl)c2nnncc2O1

- 1: H18-N1-C2-O3 0°; N1-C2-C4-O5 0°; C2-C4-S6-C7 180°; C4-S6-C7-C8 157° | 0.0
- 2: H18-N1-C2-O3 -179°; N1-C2-C4-O5 1°; C2-C4-S6-C7 179°; C4-S6-C7-C8 83° | 3.6
- 3: H18-N1-C2-O3 -179°; N1-C2-C4-O5 -2°; C2-C4-S6-C7 -178°; C4-S6-C7-C8 -66° | 5.2
- 4: H18-N1-C2-O3 179°; N1-C2-C4-O5 1°; C2-C4-S6-C7 178°; C4-S6-C7-C8 81° | 9.0

## NC(=O)C(=O)c1cc(C(F)F)cc([N+](=O)[O-])c1

- 1: H18-N1-C2-O3 3°; N1-C2-C4-O5 10°; C2-C4-C6-C7 14°; C7-C8-C9-F10 -146°; C12-C13-N14-O15 179° | 0.0
- 2: H18-N1-C2-O3 -173°; N1-C2-C4-O5 -12°; C2-C4-C6-C7 -20°; C7-C8-C9-F10 -158°; C12-C13-N14-O15 -1° | 0.4
- 3: H18-N1-C2-O3 -173°; N1-C2-C4-O5 -13°; C2-C4-C6-C7 163°; C7-C8-C9-F10 147°; C12-C13-N14-O15 177° | 1.9
- 4: H18-N1-C2-O3 -4°; N1-C2-C4-O5 -11°; C2-C4-C6-C7 162°; C7-C8-C9-F10 -78°; C12-C13-N14-O15 178° | 2.4